Geometry (computed, gas phase, Å, at the energy minimum):

42
C13H20N6O3
H 1.46 -1.62 0.71
C -0.72 -0.47 -0.52
H -0.22 -3.68 -0.37
C -0.52 -0.79 -2.00
N 1.11 4.99 -3.69
O 0.55 -0.12 0.05
H 0.01 -2.70 -2.93
H 0.12 -0.06 -2.49
H -1.38 1.51 1.40
N -0.13 4.93 -3.11
O 0.31 -3.43 3.00
C -0.37 1.34 1.80
H 1.64 1.19 1.05
H 2.30 -2.77 1.72
H -2.35 -0.52 2.22
C 0.06 -2.20 -1.96
C 0.62 1.15 0.67
H 2.88 3.89 -3.20
H 1.10 -2.16 -1.66
H -0.09 2.27 2.30
H -0.68 0.62 3.77
H -1.42 0.35 -0.37
C 1.85 4.12 -3.03
C -1.01 -2.07 1.57
N -0.15 4.07 -2.15
C -1.25 -1.78 0.08
C -1.40 -0.94 2.54
N 1.44 -2.41 1.33
H -1.49 -0.79 -2.50
C -0.78 -2.90 -0.89
C 1.48 2.54 -1.12
N 1.09 3.55 -2.08
H -0.42 2.67 -0.44
N 0.47 2.22 -0.29
H -1.58 -1.43 3.50
C 0.31 -2.69 2.02
H -2.34 -1.70 -0.01
H -1.65 -3.38 -1.34
O 2.60 2.10 -1.14
C -0.40 0.19 2.81
H -1.71 -2.88 1.80
H 0.60 -0.21 2.94
SMILES: NC(=O)[C@H]1CCC[C@H](NC(=O)n2cnnn2)O[C@H]2CCC[C@H]21

42
C13H20N6O3
H -1.75 2.42 1.30
C -0.50 -2.40 -1.82
O -0.27 -0.45 0.65
C -0.26 -3.11 -0.48
N 1.88 1.37 3.87
C -2.23 1.54 -0.60
N 2.94 1.57 5.74
O -1.77 -0.49 -4.19
O 2.47 1.16 1.67
C -0.83 0.07 -3.66
C 0.19 -1.02 -1.70
H -2.81 0.31 -2.26
H -2.26 -0.60 -0.87
H 1.87 -2.73 -0.42
C 1.57 1.22 2.48
H 1.08 -1.02 -2.33
H -0.37 1.16 3.04
H -3.29 1.78 -0.53
C 0.97 -2.40 0.10
H 4.02 1.40 3.90
C -0.27 0.93 0.91
H -0.05 -2.96 -2.64
C -0.68 0.18 -2.14
C 0.72 -0.94 -0.26
N 0.95 1.46 4.84
H -0.10 1.09 -1.95
H -1.10 -2.95 0.19
H 1.11 -2.53 1.17
C -1.69 1.44 0.82
H -2.31 0.75 1.41
N 0.25 1.19 2.24
H 0.96 1.08 -3.94
H 0.40 1.44 0.22
H 1.61 -0.32 -0.17
H -1.76 2.39 -1.10
N 1.59 1.58 5.95
H -1.56 -2.30 -2.05
C -2.06 0.29 -1.47
C 3.10 1.44 4.45
H 0.18 0.50 -5.38
N 0.18 0.62 -4.38
H -0.11 -4.18 -0.59
SMILES: NC(=O)[C@H]1CCC[C@@H](NC(=O)n2cnnn2)O[C@H]2CCC[C@H]21

24
C8H15N
H 0.19 -2.21 0.29
C -0.53 -1.40 0.20
H -1.95 0.15 -1.82
H -1.10 -1.36 1.12
H 3.61 -2.27 2.05
H -2.52 0.42 0.63
H -0.60 1.13 -2.42
H -1.34 1.22 1.69
H 1.94 -0.93 -1.01
N -0.71 1.06 -0.32
H 1.56 0.71 -1.56
C -1.76 1.21 0.68
C -1.34 1.05 -1.63
C 2.07 -0.70 1.50
H -1.21 -1.64 -0.62
H -2.26 2.16 0.52
H 1.57 1.25 0.92
H 0.61 -0.67 -2.13
C 0.20 -0.08 -0.07
H 0.44 0.48 2.02
C 1.13 -0.25 -1.27
C 2.88 -1.54 1.79
H -1.99 1.91 -1.70
C 1.07 0.31 1.14
SMILES: C#CCC(C)(C)N(C)C